Distorted molecules: computed positions (Å) and forces (eV/Å, ±0.009); atoms in the order of the SMILES, hydrogens last

# O=C1NC(=O)[C@@H](c2ccc(Cl)cc2)[C@@H]1CCl

Energy above the relaxed shape: 0.531 eV

{"atoms": ["O", "C", "N", "C", "O", "C", "C", "C", "C", "C", "Cl", "C", "C", "C", "C", "Cl", "H", "H", "H", "H", "H", "H", "H", "H", "H"],
 "positions": [[-1.395, 2.846, 2.464], [-0.618, 2.073, 1.976], [0.569, 1.605, 2.443], [1.282, 0.746, 1.589], [2.271, 0.177, 1.875], [0.548, 0.67, 0.302], [0.483, -0.618, -0.396], [0.61, -0.806, -1.754], [0.489, -1.997, -2.346], [0.238, -3.141, -1.602], [0.089, -4.697, -2.339], [0.078, -3.017, -0.221], [0.198, -1.779, 0.395], [-0.837, 1.33, 0.605], [-1.453, 2.243, -0.475], [-0.303, 3.594, -0.85], [0.92, 1.872, 3.34], [1.104, 1.415, -0.39], [0.806, 0.104, -2.365], [0.618, -2.057, -3.458], [-0.075, -3.908, 0.34], [0.1, -1.695, 1.432], [-1.573, 0.576, 0.772], [-2.319, 2.737, -0.091], [-1.636, 1.743, -1.381]],
 "forces": [[0.211, 0.13, 0.467], [-0.784, -0.751, -2.113], [0.478, 0.023, 0.265], [-1.618, 0.583, 0.27], [1.87, -0.826, 0.695], [-0.366, 2.841, -2.126], [-0.551, -2.482, 1.784], [0.454, 3.732, 0.245], [0.039, -2.457, -2.841], [-0.147, 0.405, 0.421], [0.055, 0.174, -0.025], [0.289, 0.151, -0.345], [0.401, 0.639, -2.428], [0.594, 1.06, -0.103], [1.745, 0.594, 1.525], [-0.193, -0.249, -0.061], [0.256, 0.063, 0.352], [-0.72, -0.931, 1.036], [-0.079, -0.817, 0.346], [-0.198, -0.12, 1.234], [-0.221, -0.45, 0.476], [-0.12, 0.061, 1.413], [-0.532, -0.794, 0.326], [-0.601, 0.087, 0.203], [-0.264, -0.667, -1.013]]}

# O[C@H](CCCl)[C@@H](O)c1ccc(F)cc1

Energy above the relaxed shape: 0.385 eV

{"atoms": ["O", "C", "C", "C", "Cl", "C", "O", "C", "C", "C", "C", "F", "C", "C", "H", "H", "H", "H", "H", "H", "H", "H", "H", "H", "H", "H"],
 "positions": [[1.43, 1.162, 2.348], [0.773, 0.35, 1.381], [1.759, -0.383, 0.476], [2.289, -1.675, 1.054], [3.216, -1.432, 2.578], [-0.114, 1.335, 0.618], [0.69, 2.312, -0.012], [-0.976, 0.655, -0.409], [-2.047, -0.135, 0.01], [-2.839, -0.812, -0.908], [-2.545, -0.678, -2.253], [-3.308, -1.327, -3.15], [-1.501, 0.104, -2.705], [-0.796, 0.71, -1.738], [2.1, 0.627, 2.784], [0.123, -0.379, 1.88], [2.578, 0.289, 0.223], [1.253, -0.647, -0.455], [2.976, -2.165, 0.371], [1.484, -2.36, 1.307], [-0.759, 1.811, 1.364], [1.291, 2.633, 0.668], [-2.273, -0.216, 1.066], [-3.674, -1.423, -0.598], [-1.315, 0.188, -3.766], [0.103, 1.398, -2.097]],
 "forces": [[-0.024, -0.016, -0.022], [0.011, -0.002, 0.017], [-0.004, 0.028, 0.013], [-0.006, -0.03, -0.01], [0.01, 0.006, 0.008], [0.126, 0.1, -0.193], [-0.001, -0.007, 0.017], [-1.124, -0.762, 1.964], [-0.159, -0.085, 0.415], [0.0, -0.009, 0.022], [-0.303, -0.248, -0.27], [-0.051, -0.036, 0.033], [-1.775, -1.43, -0.864], [5.184, 3.919, -1.996], [-0.004, 0.001, -0.003], [-0.007, -0.006, 0.001], [-0.003, -0.004, -0.008], [-0.002, -0.007, -0.013], [-0.006, 0.006, 0.002], [0.006, 0.006, -0.001], [-0.027, -0.022, -0.022], [-0.007, -0.002, -0.003], [-0.054, -0.039, 0.027], [0.008, 0.006, -0.005], [0.133, 0.11, 0.107], [-1.92, -1.477, 0.783]]}

# C/C(=C\Cc1ccccc1)[N+](=O)[O-]

Energy above the relaxed shape: 2.011 eV

{"atoms": ["C", "C", "C", "C", "C", "C", "C", "C", "C", "C", "N", "O", "O", "H", "H", "H", "H", "H", "H", "H", "H", "H", "H", "H"],
 "positions": [[0.581, 2.675, 1.562], [1.056, 1.228, 1.63], [0.351, 0.123, 1.473], [-0.91, -0.041, 0.904], [-0.875, -0.742, -0.491], [-1.431, -2.055, -0.675], [-1.438, -2.604, -1.892], [-0.814, -1.948, -3.032], [-0.226, -0.667, -2.828], [-0.247, -0.034, -1.5], [2.528, 1.171, 2.179], [2.995, 2.227, 2.419], [2.999, 0.079, 2.466], [-0.465, 2.701, 1.087], [1.233, 3.211, 0.799], [0.562, 3.229, 2.419], [1.054, -0.81, 1.62], [-1.554, -0.681, 1.602], [-1.369, 0.862, 0.821], [-1.86, -2.547, 0.171], [-1.777, -3.562, -2.024], [-0.759, -2.419, -3.909], [0.248, -0.182, -3.502], [0.152, 0.932, -1.444]],
 "forces": [[-0.52, -1.326, -4.902], [0.553, 2.159, 1.179], [5.771, -2.43, 0.887], [-2.873, -4.117, -0.398], [0.171, 0.511, 1.372], [0.623, 2.658, 1.334], [1.906, 1.554, -3.005], [-0.032, 2.904, 5.223], [-3.54, -3.675, 6.157], [-1.357, -3.415, -2.769], [-3.283, -2.665, -0.146], [1.606, 2.357, 0.314], [0.172, 0.087, -0.426], [1.424, -0.153, 0.813], [-0.706, -0.464, 1.052], [0.177, 1.005, 2.378], [-1.657, 1.563, -0.163], [0.704, 0.766, -0.907], [-1.603, 2.522, -0.401], [-0.165, -0.215, 0.33], [-0.988, -2.107, -0.356], [0.129, -1.631, -3.285], [2.963, 2.954, -4.866], [0.525, 1.155, 0.587]]}